## Conformers (computed, gas phase, atoms numbered as in the SMILES, hydrogens last, machine-learned potential, ±0.004 eV)

### C#C/C=N/OC(=O)CC(=O)OC

| conformer | shape | ΔE (eV) |
| --- | --- | --- |
| 1 | C3-N4-O5-C6 -175°; N4-O5-C6-O7 -179°; O5-C6-C8-C9 66°; C6-C8-C9-O10 18°; C8-C9-O11-C12 -178° | 0.000 |
| 2 | C3-N4-O5-C6 -179°; N4-O5-C6-O7 179°; O5-C6-C8-C9 64°; C6-C8-C9-O10 -159°; C8-C9-O11-C12 179° | 0.005 |
| 3 | C3-N4-O5-C6 180°; N4-O5-C6-O7 -180°; O5-C6-C8-C9 180°; C6-C8-C9-O10 99°; C8-C9-O11-C12 176° | 0.032 |

### C#C/C=N\OC(=O)CC(=O)OC

| conformer | shape | ΔE (eV) |
| --- | --- | --- |
| 1 | C3-N4-O5-C6 178°; N4-O5-C6-O7 -180°; O5-C6-C8-C9 -63°; C6-C8-C9-O10 157°; C8-C9-O11-C12 -180° | 0.000 |
| 2 | C3-N4-O5-C6 -174°; N4-O5-C6-O7 0°; O5-C6-C8-C9 -42°; C6-C8-C9-O10 124°; C8-C9-O11-C12 178° | 0.020 |
| 3 | C3-N4-O5-C6 -180°; N4-O5-C6-O7 -1°; O5-C6-C8-C9 174°; C6-C8-C9-O10 102°; C8-C9-O11-C12 176° | 0.027 |
| 4 | C3-N4-O5-C6 -180°; N4-O5-C6-O7 -180°; O5-C6-C8-C9 180°; C6-C8-C9-O10 98°; C8-C9-O11-C12 176° | 0.028 |

### C#C/C=N\OC(=O)CC(C)=O

| conformer | shape | ΔE (eV) |
| --- | --- | --- |
| 1 | C3-N4-O5-C6 176°; N4-O5-C6-O7 179°; O5-C6-C8-C9 -68°; C6-C8-C9-C10 162° | 0.000 |
| 2 | C3-N4-O5-C6 178°; N4-O5-C6-O7 0°; O5-C6-C8-C9 69°; C6-C8-C9-C10 39° | 0.015 |
| 3 | C3-N4-O5-C6 -179°; N4-O5-C6-O7 0°; O5-C6-C8-C9 -112°; C6-C8-C9-C10 -73° | 0.016 |
| 4 | C3-N4-O5-C6 176°; N4-O5-C6-O7 -1°; O5-C6-C8-C9 87°; C6-C8-C9-C10 55° | 0.022 |

### C#C/C=N/OC(=O)CC(F)F

| conformer | shape | ΔE (eV) |
| --- | --- | --- |
| 1 | C3-N4-O5-C6 179°; N4-O5-C6-O7 177°; O5-C6-C8-C9 -172°; C6-C8-C9-F10 -170° | 0.000 |
| 2 | C3-N4-O5-C6 174°; N4-O5-C6-O7 -4°; O5-C6-C8-C9 149°; C6-C8-C9-F10 -71° | 0.009 |
| 3 | C3-N4-O5-C6 177°; N4-O5-C6-O7 -179°; O5-C6-C8-C9 73°; C6-C8-C9-F10 56° | 0.044 |

### C#C/C=N/OC(=O)CCC#N

| conformer | shape | ΔE (eV) |
| --- | --- | --- |
| 1 | C3-N4-O5-C6 180°; N4-O5-C6-O7 -180°; O5-C6-C8-C9 180°; C6-C8-C9-C10 -180° | 0.000 |
| 2 | C3-N4-O5-C6 -180°; N4-O5-C6-O7 0°; O5-C6-C8-C9 -180°; C6-C8-C9-C10 180° | 0.021 |
| 3 | C3-N4-O5-C6 -179°; N4-O5-C6-O7 -178°; O5-C6-C8-C9 175°; C6-C8-C9-C10 -72° | 0.038 |
| 4 | C3-N4-O5-C6 -170°; N4-O5-C6-O7 6°; O5-C6-C8-C9 -158°; C6-C8-C9-C10 72° | 0.057 |

### C#C/C=N\OC(=O)CCC#N

| conformer | shape | ΔE (eV) |
| --- | --- | --- |
| 1 | C3-N4-O5-C6 -180°; N4-O5-C6-O7 0°; O5-C6-C8-C9 180°; C6-C8-C9-C10 180° | 0.000 |
| 2 | C3-N4-O5-C6 180°; N4-O5-C6-O7 -180°; O5-C6-C8-C9 -180°; C6-C8-C9-C10 -180° | 0.002 |
| 3 | C3-N4-O5-C6 -173°; N4-O5-C6-O7 4°; O5-C6-C8-C9 -160°; C6-C8-C9-C10 71° | 0.036 |
| 4 | C3-N4-O5-C6 178°; N4-O5-C6-O7 177°; O5-C6-C8-C9 -174°; C6-C8-C9-C10 72° | 0.045 |